**Electron affinities of radicals (calculated, gas phase, 298.15 K, ±0.03 eV)**

| radical | anion | electron affinity (eV) |
| --- | --- | --- |
| FC(F)(F)OC1CC[N]c2cnoc21 | FC(F)(F)OC1CC[N-]c2cnoc21 | 2.089 |